# Calculated geometry and vibrations (gas phase, Å, at the energy minimum)

## CC(C)c1cccc(C[C@H]2CCCOCC2)c1, C16H24O

41
C16H24O
C -0.44 1.77 -0.19
H -1.80 -4.93 0.44
H 1.17 -3.07 1.75
H 0.57 -4.55 -0.15
H -2.05 3.03 1.87
H -0.33 2.21 2.70
H 2.74 -1.79 -3.14
C -1.52 -4.09 -0.19
C 1.47 -2.71 -1.67
H -0.14 -4.17 2.19
C -0.28 -1.33 -0.81
H 1.55 0.38 -3.08
H -0.25 1.71 -2.34
H -1.67 0.88 -1.71
H 1.19 3.11 -0.50
C 0.38 -2.56 -0.82
C -1.35 3.00 -0.16
O -0.27 4.06 1.79
C 0.14 -3.33 1.55
C 0.12 -0.26 -1.61
C 0.40 2.96 2.39
H -2.07 4.61 1.07
C 1.45 2.33 1.49
H 1.68 1.43 -0.44
H 0.88 3.35 3.30
H 1.70 1.35 1.91
C -1.50 3.68 1.19
H -2.19 -3.26 0.05
H -0.48 -2.48 1.83
H -0.75 1.07 0.60
H 2.37 2.92 1.52
H -1.14 -1.19 -0.16
C 1.22 -0.44 -2.45
C 1.89 -1.66 -2.48
H 2.00 -3.66 -1.70
H -1.67 -4.36 -1.23
C -0.07 -3.69 0.08
C 1.02 2.17 0.03
H -0.98 3.72 -0.89
H -2.36 2.71 -0.48
C -0.61 1.05 -1.54

Vibrational wavenumbers, cm⁻¹: 18, 33, 41, 57, 105, 115, 144, 176, 209, 229, 236, 247, 262, 302, 318, 327, 364, 376, 416, 457, 468, 469, 547, 563, 577, 588, 645, 719, 728, 754, 799, 824, 849, 877, 900, 912, 915, 919, 932, 945, 952, 961, 973, 991, 1017, 1037, 1059, 1072, 1091, 1102, 1110, 1128, 1141, 1151, 1164, 1180, 1187, 1203, 1210, 1222, 1263, 1273, 1288, 1295, 1314, 1316, 1335, 1343, 1352, 1353, 1374, 1381, 1390, 1398, 1400, 1401, 1417, 1420, 1431, 1475, 1476, 1488, 1492, 1492, 1496, 1502, 1505, 1509, 1512, 1519, 1528, 1636, 1654, 2984, 2997, 3006, 3012, 3021, 3028, 3029, 3032, 3033, 3034, 3058, 3068, 3068, 3078, 3088, 3090, 3102, 3108, 3114, 3117, 3150, 3168, 3174, 3196
Zero-point energy: 969.6 kJ/mol
Entropy at 298.15 K (vibrations below 60 cm^-1 counted as 60): 544.9 J/(mol K)
Rotational constants (GHz): 0.757, 0.239, 0.219

## CC(C)c1cccc(CN[C@H]2Cc3c[nH]nc3C2)c1, C16H21N3

40
C16H21N3
H 0.33 1.47 -4.53
C -2.80 1.38 -1.36
C -1.47 1.73 -1.59
H 2.39 -1.55 -0.20
C -0.98 1.29 0.75
H 0.22 -1.02 0.53
H 0.47 1.92 -0.67
H 1.55 -6.05 2.23
C 0.04 1.18 -3.53
N 1.56 -5.06 2.08
H 3.10 -4.87 0.62
C -3.22 1.00 -0.10
C -1.00 2.15 -2.97
C 0.01 1.25 1.88
H 0.33 2.27 2.12
H -0.36 0.16 -3.56
H -0.18 3.89 -3.97
H -3.50 1.42 -2.18
C 0.96 -0.92 1.33
C 1.98 -3.05 1.34
N 1.20 0.49 1.51
C 2.24 -1.66 0.87
C -0.57 1.67 -0.52
H 0.82 -1.30 3.49
H -1.88 2.12 -3.62
H -0.68 -1.67 2.63
H -2.64 0.64 1.94
C -0.46 3.57 -2.96
H 3.11 -1.23 1.37
C 0.94 -3.07 2.29
H 0.43 3.64 -2.33
C 0.41 -1.71 2.56
N 0.68 -4.29 2.75
C 2.36 -4.37 1.22
H 0.93 1.17 -2.90
H -0.49 0.85 2.78
C -2.32 0.95 0.96
H -1.20 4.27 -2.57
H -4.26 0.72 0.07
H 1.92 0.62 2.22

Vibrational wavenumbers, cm⁻¹: 13, 23, 36, 42, 72, 112, 121, 185, 213, 235, 248, 254, 262, 287, 307, 323, 354, 396, 438, 468, 479, 480, 485, 538, 566, 570, 638, 645, 682, 713, 720, 721, 770, 794, 804, 811, 854, 886, 916, 918, 923, 933, 946, 970, 973, 991, 1006, 1016, 1018, 1048, 1061, 1078, 1093, 1112, 1134, 1141, 1154, 1162, 1173, 1185, 1193, 1207, 1211, 1253, 1264, 1267, 1274, 1314, 1324, 1342, 1348, 1351, 1360, 1382, 1399, 1401, 1420, 1440, 1475, 1477, 1485, 1492, 1497, 1499, 1502, 1508, 1509, 1513, 1519, 1527, 1631, 1638, 1655, 2976, 3020, 3021, 3030, 3032, 3033, 3050, 3061, 3102, 3104, 3106, 3109, 3114, 3116, 3167, 3172, 3174, 3196, 3265, 3507, 3691
Zero-point energy: 910.5 kJ/mol
Entropy at 298.15 K (vibrations below 60 cm^-1 counted as 60): 557.1 J/(mol K)
Rotational constants (GHz): 0.703, 0.178, 0.166

## CC(C)c1cccc(N[C@H](CO)[C@H](O)c2nnn[nH]2)c1, C13H19N5O2

39
C13H19N5O2
O -2.08 2.66 -1.52
H 0.52 0.82 -1.23
C 1.34 -0.09 0.91
C 4.13 0.11 2.27
N -4.39 1.89 -2.48
H 1.02 -0.99 4.15
H -1.91 0.68 1.51
N -5.04 0.33 -3.73
H -1.28 -0.21 3.72
C -1.11 -0.94 -2.03
C -1.45 0.35 -1.30
H 2.81 -3.04 1.65
H -0.85 -1.71 -1.29
C -0.55 -0.18 2.93
H 5.14 -0.23 2.51
C -3.32 1.15 -2.77
H -1.32 2.66 -0.91
H -1.27 1.55 -3.07
N -5.46 1.36 -3.10
H 4.51 -2.56 1.77
H 3.17 -1.37 3.46
N -3.69 0.16 -3.55
C 3.51 -2.21 1.53
H -4.44 2.72 -1.92
C -1.96 1.45 -2.23
C 0.75 -0.62 3.17
H -2.22 0.14 -0.56
C 3.13 -1.03 2.43
O 0.00 -0.65 -2.87
H 3.50 -1.91 0.48
H 4.13 0.48 1.24
H 2.07 -0.06 0.11
C 0.05 0.35 0.66
C 1.71 -0.57 2.17
H -1.97 -1.27 -2.61
H 0.13 -1.38 -3.47
C -0.90 0.31 1.68
N -0.28 0.90 -0.61
H 3.88 0.94 2.93

Vibrational wavenumbers, cm⁻¹: 16, 18, 31, 42, 51, 86, 114, 116, 135, 154, 185, 217, 232, 240, 243, 257, 268, 304, 308, 324, 380, 416, 452, 472, 490, 510, 561, 578, 607, 635, 647, 662, 715, 716, 740, 743, 801, 814, 842, 891, 895, 904, 933, 934, 954, 974, 975, 988, 1002, 1015, 1063, 1076, 1084, 1099, 1105, 1107, 1118, 1140, 1143, 1155, 1172, 1188, 1218, 1222, 1248, 1259, 1274, 1289, 1315, 1327, 1340, 1346, 1351, 1354, 1376, 1384, 1402, 1421, 1442, 1452, 1456, 1469, 1492, 1497, 1509, 1513, 1521, 1525, 1552, 1601, 1643, 1657, 3025, 3032, 3033, 3038, 3042, 3094, 3099, 3105, 3110, 3117, 3119, 3156, 3176, 3185, 3201, 3517, 3665, 3679, 3870
Zero-point energy: 853.9 kJ/mol
Entropy at 298.15 K (vibrations below 60 cm^-1 counted as 60): 600.7 J/(mol K)
Rotational constants (GHz): 0.830, 0.143, 0.135

## CC(C)c1cccc(O[C@]2(P(C)C)OCCCS2)c1, C15H23O2PS

42
C15H23O2PS
H 0.96 0.34 3.00
H 3.20 -3.19 -2.75
H 1.02 -3.43 -2.55
H -1.44 4.28 0.77
H 1.03 0.15 -0.21
C -2.50 2.61 -1.40
H -0.80 1.72 4.06
C 1.19 -1.62 -1.40
C -1.56 -1.90 -0.98
H 4.48 -1.78 -0.39
O -0.04 1.23 1.51
H 0.30 3.93 0.79
H -3.20 3.06 -0.70
H -3.19 1.10 3.87
C -2.47 0.76 3.12
C 3.41 -1.96 -0.31
H -2.42 3.24 -2.28
H 2.73 -1.78 -3.71
H 3.04 -1.47 0.59
P -0.81 2.40 -0.71
H 2.87 -0.37 -1.63
C -0.87 -0.82 -0.43
H -1.40 -3.67 -2.17
H -1.00 0.02 4.50
C -1.22 1.29 0.76
C 0.50 -0.68 -0.63
C 0.50 -2.70 -1.95
C -0.06 0.32 2.62
H -0.27 -0.69 2.26
C -1.06 0.73 3.68
C -0.87 -2.83 -1.73
H 4.31 -1.84 -2.92
O -1.66 0.01 0.33
H -2.77 -0.23 2.77
C 2.69 -1.44 -1.56
C -0.58 4.00 0.16
C 3.25 -2.10 -2.81
H -0.41 4.77 -0.60
H 3.24 -3.03 -0.20
H -2.87 1.64 -1.71
H -2.62 -1.99 -0.81
S -2.61 1.93 1.75

Vibrational wavenumbers, cm⁻¹: 12, 20, 32, 42, 80, 94, 126, 133, 160, 170, 184, 196, 212, 232, 233, 255, 262, 280, 292, 299, 317, 323, 354, 359, 382, 407, 445, 465, 474, 544, 557, 586, 626, 688, 694, 706, 712, 736, 742, 798, 829, 845, 855, 860, 886, 889, 896, 905, 925, 932, 944, 971, 975, 986, 987, 998, 1015, 1033, 1058, 1074, 1082, 1115, 1119, 1143, 1167, 1181, 1210, 1217, 1231, 1263, 1315, 1318, 1320, 1322, 1332, 1342, 1352, 1370, 1387, 1400, 1418, 1420, 1463, 1465, 1471, 1473, 1474, 1477, 1479, 1493, 1499, 1508, 1510, 1518, 1526, 1637, 1647, 3026, 3028, 3034, 3035, 3036, 3037, 3039, 3058, 3093, 3102, 3108, 3111, 3117, 3118, 3120, 3123, 3124, 3132, 3139, 3183, 3201, 3208, 3226
Zero-point energy: 928.0 kJ/mol
Entropy at 298.15 K (vibrations below 60 cm^-1 counted as 60): 617.9 J/(mol K)
Rotational constants (GHz): 0.498, 0.204, 0.194